## Calculated conformers (gas phase, atoms numbered as in the SMILES, hydrogens last, ±0.4 kJ/mol)

### CC(=O)COC(=O)/C=C/c1ccc(Cl)cc1

conformer	shape	energy above the lowest (kJ/mol)
1	C1-C2-C4-O5 -170°; C2-C4-O5-C6 72°; C4-O5-C6-O7 5°; O5-C6-C8-C9 -178°; C8-C9-C10-C11 -177°	0.0
2	C1-C2-C4-O5 2°; C2-C4-O5-C6 80°; C4-O5-C6-O7 -1°; O5-C6-C8-C9 178°; C8-C9-C10-C11 -3°	0.5
3	C1-C2-C4-O5 -170°; C2-C4-O5-C6 72°; C4-O5-C6-O7 6°; O5-C6-C8-C9 5°; C8-C9-C10-C11 4°	2.8
4	C1-C2-C4-O5 -1°; C2-C4-O5-C6 82°; C4-O5-C6-O7 -2°; O5-C6-C8-C9 0°; C8-C9-C10-C11 176°	3.4
5	C1-C2-C4-O5 13°; C2-C4-O5-C6 -176°; C4-O5-C6-O7 0°; O5-C6-C8-C9 -1°; C8-C9-C10-C11 1°	7.2

### CC(=O)COC(=O)/C=C\c1ccc(Cl)cc1

conformer	shape	energy above the lowest (kJ/mol)
1	C1-C2-C4-O5 168°; C2-C4-O5-C6 -70°; C4-O5-C6-O7 -5°; O5-C6-C8-C9 -26°; C8-C9-C10-C11 145°	0.0
2	C1-C2-C4-O5 -171°; C2-C4-O5-C6 71°; C4-O5-C6-O7 6°; O5-C6-C8-C9 24°; C8-C9-C10-C11 -143°	0.0
3	C1-C2-C4-O5 -173°; C2-C4-O5-C6 68°; C4-O5-C6-O7 8°; O5-C6-C8-C9 148°; C8-C9-C10-C11 147°	0.3
4	C1-C2-C4-O5 -171°; C2-C4-O5-C6 68°; C4-O5-C6-O7 7°; O5-C6-C8-C9 148°; C8-C9-C10-C11 145°	0.3

### O=C(Nc1ccncn1)c1ccc(NCc2nnns2)cc1

conformer	shape	energy above the lowest (kJ/mol)
1	O1-C2-N3-C4 2°; C2-N3-C4-C5 3°; O1-C2-C10-C11 -163°; C12-C13-N14-C15 -165°; C13-N14-C15-C16 -83°	0.0
2	O1-C2-N3-C4 -3°; C2-N3-C4-C5 -3°; O1-C2-C10-C11 160°; C12-C13-N14-C15 -11°; C13-N14-C15-C16 -62°	2.0
3	O1-C2-N3-C4 3°; C2-N3-C4-C5 2°; O1-C2-C10-C11 16°; C12-C13-N14-C15 24°; C13-N14-C15-C16 70°	2.1
4	O1-C2-N3-C4 2°; C2-N3-C4-C5 4°; O1-C2-C10-C11 19°; C12-C13-N14-C15 158°; C13-N14-C15-C16 -69°	2.1
5	O1-C2-N3-C4 4°; C2-N3-C4-C5 0°; O1-C2-C10-C11 15°; C12-C13-N14-C15 154°; C13-N14-C15-C16 -68°	2.2

### CS(=O)(=O)/C=C/[C@@H](O)Br

conformer	shape	energy above the lowest (kJ/mol)
1	C1-S2-C5-C6 113°; C5-C6-C7-O8 -2°; C6-C7-O8-H16 -177°	0.0
2	C1-S2-C5-C6 -116°; C5-C6-C7-O8 -5°; C6-C7-O8-H16 180°	2.4
3	C1-S2-C5-C6 -110°; C5-C6-C7-O8 137°; C6-C7-O8-H16 -179°	5.9
4	C1-S2-C5-C6 113°; C5-C6-C7-O8 132°; C6-C7-O8-H16 178°	7.3